Computed bond dissociation enthalpies (isolated molecules, 298.15 K, machine-learned potential, ±0.4 kcal/mol)

CCCCCCCl:

bond	radicals formed	bond dissociation enthalpy (kcal/mol)
C-H	[CH2]CCCCCCl + [H]	101.6
C-H	CCC[CH]CCCl + [H]	99.1
C-H	CC[CH]CCCCl + [H]	99.0
C-H	C[CH]CCCCCl + [H]	98.7
C-H	CCCC[CH]CCl + [H]	98.1
C-H	CCCCC[CH]Cl + [H]	97.5
C-C	[CH3] + [CH2]CCCCCl	89.4
C-C	[CH2]CC + [CH2]CCCl	89.2
C-C	[CH2]CCC + [CH2]CCl	88.9
C-C	[CH2]CCCC + [CH2]Cl	88.6
C-C	[CH2]C + [CH2]CCCCl	88.4
C-Cl	[CH2]CCCCC + [Cl]	85.1

CCCCCCN:

bond	radicals formed	bond dissociation enthalpy (kcal/mol)
C-H	[CH2]CCCCCN + [H]	101.5
C-H	CCCC[CH]CN + [H]	99.3
N-H	CCCCCC[NH] + [H]	99.1
C-H	CC[CH]CCCN + [H]	99.0
C-H	C[CH]CCCCN + [H]	98.6
C-H	CCC[CH]CCN + [H]	98.6
C-H	CCCCC[CH]N + [H]	92.1
C-C	[CH3] + [CH2]CCCCN	89.3
C-C	[CH2]CCC + [CH2]CN	88.7
C-C	[CH2]CC + [CH2]CCN	88.5
C-C	[CH2]C + [CH2]CCCN	88.3
C-N	[CH2]CCCCC + [NH2]	85.1
C-C	[CH2]CCCC + [CH2]N	81.5

CCCCCCc1ccccc1:

bond	radicals formed	bond dissociation enthalpy (kcal/mol)
C-H	CCCCCCc1cc[c]cc1 + [H]	112.9
C-H	CCCCCCc1[c]cccc1 + [H]	112.5
C-H	CCCCCCc1c[c]ccc1 + [H]	112.4
C-C	[CH2]CCCCC + [c]1ccccc1	102.7
C-H	[CH2]CCCCCc1ccccc1 + [H]	101.4
C-H	CCCC[CH]Cc1ccccc1 + [H]	99.2
C-H	CC[CH]CCCc1ccccc1 + [H]	99.0
C-H	CCC[CH]CCc1ccccc1 + [H]	98.9
C-H	C[CH]CCCCc1ccccc1 + [H]	98.7
C-C	[CH2]CCC + [CH2]Cc1ccccc1	89.5
C-C	[CH3] + [CH2]CCCCc1ccccc1	89.4
C-C	[CH2]CC + [CH2]CCc1ccccc1	89.0
C-H	CCCCC[CH]c1ccccc1 + [H]	88.7
C-C	[CH2]C + [CH2]CCCc1ccccc1	88.3
C-C	[CH2]CCCC + [CH2]c1ccccc1	77.2